Bonds broken and formed, computed (isolated molecules, 298.15 K, bond dissociation enthalpies in kJ/mol, ±2 kJ/mol)

CC(=O)CNC(=O)NCCN + hydrogen ([H][H]) → CC(=O)CNC(N)=O + ethylamine (CCN); broken N-C in CC(=O)CNC(=O)NCCN 390.8, H-H in hydrogen ([H][H]) 435.4; formed N-H in CC(=O)CNC(N)=O 453.1, C-H in ethylamine (CCN) 425.7; ΔH 826.2 - 878.8 = -52.6 kJ/mol

CC(=O)CNC(=O)NCNC(C)=O + hydrogen peroxide (OO) → CC(=O)CNO + CC(=O)NCNC(=O)O; broken N-C in CC(=O)CNC(=O)NCNC(C)=O 405.7, O-O in hydrogen peroxide (OO) 209.5; formed N-O in CC(=O)CNO 261.2, C-O in CC(=O)NCNC(=O)O 460.3; ΔH 615.2 - 721.5 = -106.3 kJ/mol

CC(=O)CNC(=O)NCOC(C)=O + water (O) → CC(=O)CNC(=O)O + CC(=O)OCN; broken C-N in CC(=O)CNC(=O)NCOC(C)=O 405.3, O-H in water (O) 496.4; formed C-O in CC(=O)CNC(=O)O 457.8, N-H in CC(=O)OCN 432.5; ΔH 901.7 - 890.3 = 11.4 kJ/mol

CC(=O)NCNC(=O)NCC(C)C + ammonia (N) → CC(C)N + CNC(=O)NCNC(C)=O; broken C-C in CC(=O)NCNC(=O)NCC(C)C 345.1, N-H in ammonia (N) 448.6; formed C-N in CC(C)N 359.6, C-H in CNC(=O)NCNC(C)=O 393.8; ΔH 793.7 - 753.4 = 40.3 kJ/mol